## Geometry and vibrations, calculated (isolated molecules, Å, at the energy minimum)

### CC(=O)[C@H]1CCC[C@@H]1C=O, C8H12O2

22
CC(=O)[C@H]1CCC[C@@H]1C=O C8H12O2
C -0.1805 -0.8232 -0.9737
H 0.3452 -0.6101 -1.9067
H -0.6211 -2.8817 -1.6280
C -1.9510 0.0429 0.4026
C 0.4573 -0.0760 0.2016
H 0.8132 -0.8049 0.9335
H -2.3203 -1.0871 -1.4513
H -1.7034 0.5459 -1.6815
C -1.6434 -0.3357 -1.0429
H 3.2061 2.0296 0.5543
H -2.0856 -0.8605 1.0014
H 2.7267 0.6986 1.6404
H 1.6972 2.1117 1.4937
H -0.6751 1.7726 0.4148
C -0.1690 -2.3185 -0.7910
H -2.8461 0.6537 0.5063
C -0.6791 0.7644 0.8375
C 2.3706 1.4556 0.9417
C 1.6297 0.7968 -0.1933
O 1.9467 0.9794 -1.3490
H -0.5775 0.8539 1.9173
O 0.2592 -2.9075 0.1722

Frequencies (harmonic, cm-1): 24, 41, 82, 103, 163, 189, 239, 298, 348, 408, 528, 570, 597, 633, 661, 797, 874, 900, 903, 933, 950, 968, 988, 998, 1022, 1053, 1117, 1131, 1174, 1191, 1213, 1250, 1273, 1295, 1324, 1333, 1350, 1357, 1391, 1408, 1420, 1474, 1486, 1496, 1498, 1515, 1766, 1776, 2923, 3031, 3045, 3046, 3050, 3057, 3068, 3097, 3107, 3113, 3116, 3164
Zero-point energy: 492.4 kJ/mol
Entropy at 298.15 K (vibrations below 60 cm^-1 counted as 60): 421.9 J/(mol K)
Rotational constants (GHz): 1.805, 1.050, 0.881

### COc1ccc([C@H]2N[C@H]2C(F)(F)F)cc1, C10H10F3NO

25
COc1ccc([C@H]2N[C@H]2C(F)(F)F)cc1 C10H10F3NO
H 4.2464 -0.3917 3.1472
H 2.6764 0.4344 3.2478
H -1.6266 -1.3370 -2.2296
C -2.5184 0.5664 -1.7585
C 3.2053 -0.4310 2.8455
O 3.2079 -0.4157 1.4314
C 1.9968 -0.4537 0.8153
H 2.9832 -0.3766 -1.0792
C -0.4075 -0.5536 0.7458
F -1.7359 2.0376 -0.0723
N -2.9172 -0.4015 -0.7464
C -0.3890 -0.5260 -0.6397
H 0.8757 -0.4427 -2.3779
H 2.7491 -1.3451 3.2294
C -2.2553 1.9651 -1.2898
C 0.7766 -0.5176 1.4807
C 2.0260 -0.4270 -0.5808
H -3.6326 -1.0167 -1.1109
F -3.3949 2.6734 -1.2847
C -1.6419 -0.5928 -1.4407
H 0.7292 -0.5388 2.5581
H -1.3591 -0.5902 1.2560
C 0.8432 -0.4651 -1.2959
F -1.4163 2.5827 -2.1336
H -3.0211 0.5632 -2.7171

Frequencies (harmonic, cm-1): 30, 34, 48, 96, 137, 152, 214, 236, 264, 288, 335, 363, 420, 427, 482, 507, 524, 535, 553, 622, 641, 684, 711, 759, 813, 828, 830, 858, 936, 950, 954, 964, 980, 1031, 1082, 1089, 1127, 1158, 1175, 1183, 1187, 1193, 1208, 1213, 1232, 1264, 1289, 1334, 1338, 1349, 1428, 1456, 1480, 1507, 1508, 1518, 1561, 1630, 1668, 3022, 3091, 3128, 3158, 3166, 3173, 3203, 3208, 3223, 3542
Zero-point energy: 498.2 kJ/mol
Entropy at 298.15 K (vibrations below 60 cm^-1 counted as 60): 479.7 J/(mol K)
Rotational constants (GHz): 1.316, 0.306, 0.297

### COc1ccc([C@H]2N[C@@H]2C(F)(F)F)cc1, C10H10F3NO

25
COc1ccc([C@H]2N[C@@H]2C(F)(F)F)cc1 C10H10F3NO
H -1.7440 -2.6916 -3.3152
F 3.8855 1.9040 2.8668
C 0.8329 1.4965 0.8774
H 0.9713 2.3878 0.2780
H -3.3328 -3.3859 -2.9275
C -0.0381 0.4552 0.2776
H 0.9037 2.6647 2.5583
C -1.6311 -1.5223 -0.8949
C -2.6695 -2.5454 -2.7555
F 4.0563 1.5343 0.7535
H -3.1533 -1.6258 -3.0891
C -0.2451 0.4317 -1.0940
H -0.5090 -0.5002 2.1382
H 0.2129 1.1884 -1.7182
C 1.9781 1.1306 1.7462
H -1.9107 -2.2659 1.0875
C 3.2218 1.9584 1.7064
C -0.6445 -0.5268 1.0658
C -1.4305 -1.5061 0.4879
H -1.1799 -0.5365 -2.7602
F 2.9568 3.2505 1.4662
C -1.0364 -0.5496 -1.6913
H 2.1673 0.0880 1.9647
N 0.7654 1.6854 2.3341
O -2.4270 -2.5193 -1.3628

Frequencies (harmonic, cm-1): 29, 48, 58, 86, 110, 175, 190, 219, 258, 288, 330, 408, 415, 424, 432, 475, 529, 559, 566, 596, 645, 678, 734, 756, 819, 834, 842, 857, 888, 947, 954, 988, 1031, 1037, 1082, 1099, 1127, 1137, 1180, 1183, 1192, 1197, 1213, 1220, 1246, 1285, 1294, 1304, 1335, 1338, 1396, 1451, 1479, 1499, 1507, 1518, 1561, 1631, 1668, 3022, 3090, 3159, 3159, 3174, 3176, 3192, 3208, 3222, 3519
Zero-point energy: 498.1 kJ/mol
Entropy at 298.15 K (vibrations below 60 cm^-1 counted as 60): 483.9 J/(mol K)
Rotational constants (GHz): 1.877, 0.227, 0.219

### CC(C)[C@H]1C[C@H](C=O)CCC1=O, C10H16O2

28
CC(C)[C@H]1C[C@H](C=O)CCC1=O C10H16O2
H 2.3197 1.9380 -0.7062
H -0.0299 0.8788 0.7196
C -0.3944 0.6600 -2.5343
C -1.5494 0.8590 -1.5445
C 0.9714 -0.4062 -0.6733
H 1.6288 -0.3091 2.4431
H -2.5125 0.7608 -2.0397
C -1.4581 -0.1724 -0.4486
H 0.8665 -1.4172 -1.0749
C -0.1723 -1.1057 1.5330
H 1.7315 0.3112 -2.5377
C -1.1566 -0.6136 2.5899
H 1.9385 -0.3619 -0.1709
C 0.9518 0.6052 -1.8249
O 0.8225 2.9976 -1.5219
H 1.1335 -1.8804 3.0634
C 1.2078 -1.2768 2.1594
H 1.9118 -1.7711 1.4923
H -0.5455 -0.2770 -3.0731
H -0.3968 1.4679 -3.2644
C 1.3926 1.9554 -1.3116
C -0.1560 -0.1459 0.3425
O -2.3159 -1.0101 -0.2711
H -0.5186 -2.0749 1.1667
H -0.8202 0.3403 3.0030
H -1.2228 -1.3255 3.4123
H -2.1539 -0.4820 2.1773
H -1.4737 1.8555 -1.1054

Frequencies (harmonic, cm-1): 62, 63, 97, 125, 163, 188, 225, 236, 268, 283, 313, 360, 386, 413, 439, 456, 567, 581, 660, 747, 761, 795, 831, 887, 922, 931, 945, 964, 984, 989, 1020, 1054, 1088, 1108, 1145, 1158, 1167, 1183, 1206, 1220, 1252, 1294, 1315, 1322, 1342, 1351, 1364, 1380, 1390, 1404, 1410, 1422, 1422, 1485, 1490, 1494, 1500, 1508, 1512, 1525, 1770, 1779, 2903, 2983, 3009, 3025, 3028, 3038, 3050, 3050, 3058, 3088, 3098, 3104, 3107, 3119, 3129, 3137
Zero-point energy: 643.9 kJ/mol
Entropy at 298.15 K (vibrations below 60 cm^-1 counted as 60): 456.1 J/(mol K)
Rotational constants (GHz): 1.367, 0.697, 0.564

### C[Si](C)(C)C=C=CC(N)=O, C7H13NOSi

23
C[Si](C)(C)C=C=CC(N)=O C7H13NOSi
O -1.6023 -4.2224 0.5616
C 1.1781 -0.3295 0.4298
H 1.8036 1.7915 -1.9039
H -2.0373 1.9850 0.0069
C 0.9936 2.6100 1.1680
C 0.7263 1.7298 -1.7441
H 0.1408 -2.4472 -1.3635
H 0.5318 3.5752 0.9541
C 0.4904 -1.3632 0.8334
Si 0.3268 1.2951 0.0263
H -1.8859 0.2697 -0.3830
H 2.0721 2.7246 1.0521
H 0.7920 2.3638 2.2108
C -1.5043 1.0664 0.2566
C -0.2785 -2.3700 1.1795
N -0.6013 -3.0742 -1.1142
H -0.5211 -2.5669 2.2143
H 0.3261 0.9844 -2.4323
C -0.8791 -3.3140 0.1991
H 2.2572 -0.4323 0.3418
H -0.8795 -3.7796 -1.7709
H -1.7445 0.8076 1.2881
H 0.2952 2.6960 -2.0105

Frequencies (harmonic, cm-1): 22, 47, 53, 123, 132, 150, 166, 170, 182, 197, 218, 253, 284, 295, 398, 452, 518, 543, 601, 619, 621, 680, 694, 706, 715, 769, 786, 804, 866, 869, 878, 887, 900, 1074, 1103, 1195, 1290, 1292, 1299, 1346, 1387, 1456, 1458, 1460, 1468, 1470, 1476, 1621, 1756, 1980, 3027, 3029, 3030, 3110, 3111, 3113, 3114, 3117, 3118, 3119, 3197, 3600, 3736
Zero-point energy: 485.4 kJ/mol
Entropy at 298.15 K (vibrations below 60 cm^-1 counted as 60): 489.7 J/(mol K)
Rotational constants (GHz): 2.250, 0.513, 0.492

### C[C@]1(C=O)CC[C@H]2[C@@H](B(O)O)N([Si](C)(C)C)[C@H](Br)C[C@@]2(Br)SCO1, C14H26BBr2NO4SSi

50
C[C@]1(C=O)CC[C@H]2[C@@H](B(O)O)N([Si](C)(C)C)[C@H](Br)C[C@@]2(Br)SCO1 C14H26BBr2NO4SSi
H -0.2124 -0.7134 3.3631
C -1.3842 -3.7183 0.9158
C -1.9006 -2.8272 3.6798
C 1.4703 -1.7024 -1.3284
C 3.4443 2.1667 -2.2495
O -1.0660 2.5963 0.1856
C -2.7961 -0.7992 2.6406
Br 1.2552 -0.3981 -3.9600
H -2.7813 -0.1444 1.7706
H -2.6057 -0.2058 3.5335
H 2.7977 2.4518 0.8115
H 2.4820 4.0700 0.1878
C 2.0708 3.0616 0.2719
H -0.3603 0.6124 1.4818
H 1.0878 -0.2934 1.1937
C 0.0026 -0.3918 1.2560
C 0.7155 3.4434 -2.4909
C 0.0684 -1.9927 -0.7886
H -3.7870 -1.2462 2.7106
H 3.8733 3.1653 -2.3568
B -1.3828 1.5778 -0.6582
H 1.7772 -2.4796 -2.0240
O -2.1332 -2.6039 1.3225
H 0.5268 2.9571 -3.4493
H 3.3709 1.7268 -3.2443
H -2.8037 -3.4639 3.6080
H -1.8300 3.1530 0.3605
H 2.1413 -1.7491 -0.4627
N 1.0691 0.7352 -1.2903
H 4.1470 1.5802 -1.6559
H -1.6223 -0.9302 -0.0508
C -0.3252 -1.3020 2.4506
H 1.1570 3.1127 0.8579
H -0.7360 0.1183 -2.0872
H -2.8568 0.7576 -1.6563
Br -1.1435 -2.5427 -2.2651
H -1.2363 -4.4478 1.7190
S 0.2982 -3.4114 0.3028
H -1.9645 -4.1694 0.1154
C -1.7347 -1.8823 2.4952
H 1.2413 4.3797 -2.6895
C -0.5550 -0.7433 -0.1370
O -1.1590 -2.8883 4.6264
O -2.6886 1.4763 -1.0442
Si 1.7824 2.3499 -1.4225
C -0.3610 0.4515 -1.1078
C 1.7131 -0.3249 -1.9272
H -0.2388 3.6973 -2.0335
H 2.7785 -0.1597 -2.0132
H 0.3945 -2.1094 2.5328

Frequencies (harmonic, cm-1): 28, 30, 33, 49, 59, 68, 78, 86, 99, 115, 121, 125, 129, 132, 149, 162, 170, 186, 195, 202, 216, 227, 231, 237, 240, 250, 268, 271, 277, 300, 321, 336, 345, 355, 379, 382, 414, 433, 473, 506, 514, 535, 550, 566, 595, 601, 631, 645, 668, 686, 694, 699, 702, 708, 729, 737, 770, 773, 778, 800, 865, 867, 874, 881, 914, 923, 936, 954, 963, 978, 986, 1010, 1023, 1025, 1042, 1049, 1097, 1107, 1116, 1142, 1153, 1180, 1204, 1242, 1253, 1264, 1267, 1284, 1287, 1289, 1293, 1295, 1316, 1322, 1339, 1352, 1366, 1384, 1390, 1399, 1405, 1412, 1420, 1436, 1442, 1456, 1458, 1465, 1467, 1470, 1476, 1476, 1484, 1486, 1490, 1506, 1507, 1786, 2913, 2960, 3009, 3014, 3025, 3029, 3030, 3044, 3047, 3061, 3085, 3100, 3102, 3106, 3116, 3120, 3125, 3125, 3127, 3134, 3134, 3141, 3154, 3176, 3831, 3861
Zero-point energy: 1052.1 kJ/mol
Entropy at 298.15 K (vibrations below 60 cm^-1 counted as 60): 774.9 J/(mol K)
Rotational constants (GHz): 0.215, 0.122, 0.097